## Electron affinities of radicals, computed (gas phase, 298.15 K, ±3 kJ/mol)

| radical | anion | electron affinity (kJ/mol) |
| --- | --- | --- |
| CC(C)(C)C1CC[C](C(N)=O)C(C(C)(C)C)C1 | CC(C)(C)C1CC[C-](C(N)=O)C(C(C)(C)C)C1 | 148 |
| CC(C)(C)C1CCC(C([NH])=O)C(C(C)(C)C)C1 | CC(C)(C)C1CCC(C([NH-])=O)C(C(C)(C)C)C1 | 292 |
| CC(C)(C)C1CCC(C2CC2)[C](C(=O)O)C1 | CC(C)(C)C1CCC(C2CC2)[C-](C(=O)O)C1 | 162 |
| CC(C)(C)C1CCC(C2CC2)C(C([O])=O)C1 | CC(C)(C)C1CCC(C2CC2)C(C(=O)[O-])C1 | 333 |
| [CH2]S(=O)(=O)C1CCC(C(C)(C)C)CC1[N+](=O)[O-] | [CH2-]S(=O)(=O)C1CCC(C(C)(C)C)CC1[N+](=O)[O-] | 260 |